One bond to hydrogen stretched or pressed, computed positions (Å) and forces (eV/Å, ±0.009). Atoms in the order of the SMILES, hydrogens last

molecule	bond	relaxed length (Å)	length (Å)	force on H, away from its neighbour (eV/Å)	energy above the relaxed shape (eV)
CC/C=C\C=N/C#N	C1–H11	1.089	1.306	-3.935	0.523
NC(=O)[C@H](O)C(=O)CC1CC1	O5–H15	0.972	1.166	-4.598	0.564
C[S@](=O)C[C@@H]([SiH3])Cl	C5–H13	1.093	1.006	3.609	0.143
COCC(=O)/C=C(/O)S(C)(=O)=O	C1–H14	1.093	1.311	-3.781	0.508

CC/C=C\C=N/C#N

16
positions, forces
C -0.302 -1.693 -1.864 2.961 -1.377 -0.647
C -0.437 -1.445 -0.362 0.190 -0.064 -0.068
C 0.685 -0.600 0.146 0.033 -0.012 0.011
C 0.622 0.625 0.696 -0.030 0.013 0.000
C -0.608 1.359 0.906 -0.016 -0.012 -0.003
N -0.717 2.528 1.442 0.003 0.018 0.004
C 0.403 3.144 1.860 0.041 0.025 0.023
N 1.311 3.755 2.254 -0.043 -0.027 -0.023
H -0.383 -0.759 -2.419 0.191 -0.068 -0.044
H -1.080 -2.369 -2.215 0.171 -0.093 -0.038
H 0.856 -2.228 -2.145 -3.491 1.617 0.826
H -0.404 -2.402 0.162 -0.006 -0.019 0.016
H -1.407 -1.001 -0.143 -0.007 0.000 -0.055
H 1.672 -1.037 0.033 -0.022 0.000 -0.007
H 1.534 1.117 1.009 0.007 -0.002 0.002
H -1.546 0.916 0.591 0.020 0.000 0.003

NC(=O)[C@H](O)C(=O)CC1CC1

22
positions, forces
N 3.058 1.023 -1.291 0.005 0.077 0.011
C 1.962 0.962 -0.514 0.008 -0.011 -0.062
O 1.409 1.923 -0.011 -0.017 0.033 0.018
C 1.422 -0.456 -0.311 0.097 -0.359 -0.251
O 2.295 -1.432 -0.798 -2.160 -2.340 -2.805
C 0.055 -0.607 -0.987 0.024 0.160 0.150
O -0.058 -1.489 -1.813 0.024 -0.160 -0.111
C -1.082 0.290 -0.586 0.003 -0.034 -0.062
C -1.286 0.328 0.910 0.009 -0.020 0.003
C -2.685 0.335 1.449 -0.018 0.011 -0.003
C -1.833 -0.896 1.591 -0.002 0.004 0.015
H 3.501 0.168 -1.574 -0.018 -0.051 0.004
H 3.511 1.910 -1.412 -0.012 -0.021 0.002
H 1.270 -0.569 0.767 -0.033 -0.012 0.010
H 1.662 -2.043 -1.563 2.091 2.737 3.091
H -1.970 -0.087 -1.092 -0.023 0.005 0.000
H -0.869 1.297 -0.951 0.008 -0.009 0.002
H -0.556 0.910 1.452 0.009 0.001 -0.003
H -3.495 0.304 0.735 0.005 0.000 0.006
H -2.880 0.920 2.334 0.001 -0.002 -0.008
H -1.461 -1.146 2.573 0.002 -0.001 -0.002
H -2.076 -1.744 0.966 -0.004 -0.008 -0.006

C[S@](=O)C[C@@H]([SiH3])Cl

16
positions, forces
C -1.108 -2.319 0.061 -0.033 -0.025 -0.032
S -0.179 -1.546 -1.265 -0.023 0.029 0.025
O 1.249 -1.866 -1.019 0.014 0.005 -0.001
C -0.369 0.206 -0.791 -0.052 0.015 -0.091
C 0.431 0.594 0.439 -2.697 2.145 -0.322
Si 1.015 2.385 0.404 -0.012 0.056 0.008
Cl -0.544 0.405 1.947 -0.007 0.005 0.016
H -2.131 -1.946 0.058 0.014 -0.006 0.001
H -0.621 -2.117 1.009 0.012 0.005 0.028
H -1.097 -3.386 -0.152 0.003 0.019 0.000
H -1.428 0.446 -0.700 -0.008 0.008 -0.011
H 0.027 0.726 -1.667 -0.014 -0.013 0.014
H 1.214 -0.032 0.525 2.811 -2.233 0.377
H 1.771 2.683 1.632 -0.005 -0.008 -0.013
H -0.168 3.257 0.300 -0.002 -0.001 0.001
H 1.869 2.566 -0.788 -0.001 -0.002 0.002

COCC(=O)/C=C(/O)S(C)(=O)=O

22
positions, forces
C -2.697 1.285 -2.725 2.092 1.739 -1.533
O -1.942 0.560 -1.777 -0.123 0.283 -0.335
C -1.308 1.416 -0.864 -0.003 0.010 0.085
C -0.442 0.643 0.111 -0.003 -0.020 0.012
O -0.037 1.216 1.105 -0.002 0.006 -0.004
C -0.135 -0.752 -0.222 -0.026 0.020 -0.023
C 0.922 -1.443 0.234 0.032 -0.012 0.019
O 1.120 -2.720 -0.104 -0.005 -0.012 0.003
S 2.303 -0.808 1.227 -0.020 0.027 -0.018
C 1.678 -0.570 2.852 -0.002 0.027 0.003
O 2.773 0.423 0.686 0.004 0.002 0.006
O 3.180 -1.957 1.270 0.016 -0.030 0.003
H -3.164 0.560 -3.385 0.144 0.092 -0.114
H -1.925 2.080 -3.426 -2.262 -2.262 2.016
H -3.471 1.882 -2.237 0.151 0.158 -0.075
H -0.649 2.125 -1.380 -0.010 -0.003 -0.037
H -2.033 1.995 -0.283 0.008 -0.003 -0.012
H -0.789 -1.253 -0.920 0.009 -0.003 0.007
H 1.993 -2.974 0.247 -0.001 0.004 -0.006
H 0.953 0.236 2.826 0.012 -0.013 -0.003
H 2.548 -0.312 3.452 0.003 0.002 0.002
H 1.248 -1.508 3.192 -0.014 -0.014 0.006